Calculated forces (±0.009 eV/Å), one bond to hydrogen stretched or pressed. Atoms in the order of the SMILES, hydrogens last

molecule	bond	relaxed length (Å)	length (Å)	force on H, away from its neighbour (eV/Å)	energy above the relaxed shape (eV)
CC(C)(C)/C=C\OCB(O)O	C3–H15	1.09	1.20	-2.66	0.16
C=CO[C@@H](/C=C/[C@H]1CO1)NC(C)=O	C2–H16	1.08	1.40	-4.81	1.05